Acidities of SC1C=CC1 (calculated, isolated molecules, 298.15 K, machine-learned potential, ±0.017 eV)

| ion formed | atom | deprotonation enthalpy (eV) |
| --- | --- | --- |
| [S-]C1C=CC1 | S | 15.271 |